# Calculated conformers (isolated molecules, atoms numbered as in the SMILES, hydrogens last, from a machine-learned potential, ±0.1 kcal/mol)

## C[C@H]([C@@H]1CO[C@H]2NCO[C@H]12)[C@]1(C(N)=O)CCC[C@]2(O)CNC[C@@H]2O1

conformer	shape	energy above the lowest (kcal/mol)
1	C1-C2-C3-C4 -175°; C1-C2-C11-C12 83°; C2-C11-C12-N13 -79°; C11-C12-N13-H37 -175°; C17-C18-O19-H45 -65°	0.00
2	C1-C2-C3-C4 -173°; C1-C2-C11-C12 -154°; C2-C11-C12-N13 73°; C11-C12-N13-H37 175°; C17-C18-O19-H45 -62°	0.21
3	C1-C2-C3-C4 -172°; C1-C2-C11-C12 77°; C2-C11-C12-N13 -103°; C11-C12-N13-H37 -14°; C17-C18-O19-H45 -66°	0.93
4	C1-C2-C3-C4 74°; C1-C2-C11-C12 55°; C2-C11-C12-N13 96°; C11-C12-N13-H37 -15°; C17-C18-O19-H45 53°	1.41
5	C1-C2-C3-C4 74°; C1-C2-C11-C12 -170°; C2-C11-C12-N13 -118°; C11-C12-N13-H37 -14°; C17-C18-O19-H45 -65°	1.53

## C[C@H]([C@@H]1CO[C@H]2NCO[C@H]12)[C@]1(C(N)=O)CCC[C@@]2(O)CNC[C@@H]2O1

conformer	shape	energy above the lowest (kcal/mol)
1	C1-C2-C3-C4 -171°; C1-C2-C11-C12 -160°; C2-C11-C12-N13 72°; C11-C12-N13-H37 177°; C17-C18-O19-H45 -104°; hydrogen bond O19-H···O24 1.97 Å	0.00
2	C1-C2-C3-C4 64°; C1-C2-C11-C12 -62°; C2-C11-C12-N13 -68°; C11-C12-N13-H37 -174°; C17-C18-O19-H45 -130°; hydrogen bond O19-H···O9 1.99 Å; hydrogen bond O19-H···O24 2.17 Å	1.11
3	C1-C2-C3-C4 63°; C1-C2-C11-C12 -63°; C2-C11-C12-N13 -69°; C11-C12-N13-H37 -17°; C17-C18-O19-H45 -129°; hydrogen bond O19-H···O9 1.98 Å; hydrogen bond O19-H···O24 2.17 Å	1.65
4	C1-C2-C3-C4 57°; C1-C2-C11-C12 163°; C2-C11-C12-N13 -87°; C11-C12-N13-H37 172°; C17-C18-O19-H45 172°; hydrogen bond N13-H···O9 2.09 Å; hydrogen bond O19-H···N21 2.24 Å	2.24
5	C1-C2-C3-C4 77°; C1-C2-C11-C12 80°; C2-C11-C12-N13 -85°; C11-C12-N13-H37 160°; C17-C18-O19-H45 -106°; hydrogen bond O19-H···O24 1.97 Å	2.26